Vibrations (computed, gas phase, harmonic)

c1ccc2c3c(ccc2c1)SCCC3, C13H12S:

Harmonic vibrations (cm^-1): 69, 85, 139, 206, 228, 289, 298, 341, 378, 414, 429, 458, 515, 521, 537, 601, 631, 650, 714, 722, 753, 783, 820, 850, 858, 862, 879, 933, 956, 966, 978, 996, 1040, 1050, 1055, 1097, 1143, 1160, 1167, 1183, 1202, 1212, 1242, 1285, 1295, 1318, 1340, 1389, 1391, 1410, 1423, 1458, 1474, 1484, 1493, 1501, 1549, 1614, 1638, 1665, 3015, 3041, 3051, 3072, 3091, 3116, 3173, 3174, 3185, 3191, 3202, 3213
Zero-point energy: 560 kJ/mol
Entropy at 298.15 K (vibrations below 60 cm^-1 counted as 60): 427.8 J/(mol K)
Rotational constants (GHz): 1.396, 0.446, 0.343

c1ccc2c3c(cnc2c1)CCO3, C11H9NO:

Harmonic vibrations (cm^-1): 102, 116, 159, 232, 252, 275, 437, 440, 473, 487, 523, 596, 599, 665, 675, 730, 778, 780, 798, 858, 880, 884, 946, 958, 980, 983, 1003, 1029, 1053, 1083, 1109, 1153, 1180, 1212, 1230, 1241, 1288, 1292, 1307, 1335, 1387, 1404, 1440, 1462, 1497, 1504, 1528, 1551, 1613, 1644, 1683, 3053, 3065, 3110, 3146, 3157, 3185, 3196, 3207, 3213
Zero-point energy: 462 kJ/mol
Entropy at 298.15 K (vibrations below 60 cm^-1 counted as 60): 394.2 J/(mol K)
Rotational constants (GHz): 1.802, 0.678, 0.496

c1ccc2c3c(nc(CNc4cc[nH]c4)c2c1)NC3, C15H14N4:

Harmonic vibrations (cm^-1): 31, 40, 59, 106, 122, 162, 168, 189, 213, 282, 292, 298, 322, 382, 430, 440, 457, 496, 510, 573, 587, 599, 620, 630, 647, 662, 678, 690, 725, 743, 763, 765, 790, 810, 839, 868, 879, 900, 920, 972, 992, 999, 1004, 1021, 1026, 1039, 1045, 1079, 1086, 1098, 1125, 1161, 1168, 1173, 1195, 1236, 1240, 1262, 1285, 1292, 1303, 1322, 1361, 1375, 1396, 1412, 1440, 1466, 1476, 1486, 1493, 1498, 1518, 1548, 1564, 1599, 1636, 1645, 1683, 2926, 3025, 3072, 3134, 3181, 3191, 3201, 3211, 3249, 3272, 3274, 3536, 3574, 3711
Zero-point energy: 700 kJ/mol
Entropy at 298.15 K (vibrations below 60 cm^-1 counted as 60): 515.8 J/(mol K)
Rotational constants (GHz): 0.719, 0.201, 0.158

c1ccc2c3c(ncc2c1)CCCCCC3, C15H17N:

Harmonic vibrations (cm^-1): 46, 66, 115, 159, 196, 222, 264, 270, 317, 358, 375, 417, 432, 436, 463, 521, 542, 553, 571, 622, 673, 705, 739, 763, 774, 792, 804, 835, 863, 871, 894, 912, 917, 941, 979, 980, 993, 1002, 1036, 1047, 1065, 1092, 1126, 1139, 1147, 1165, 1176, 1195, 1217, 1240, 1270, 1289, 1290, 1309, 1323, 1336, 1365, 1378, 1394, 1397, 1400, 1407, 1413, 1417, 1454, 1473, 1482, 1486, 1493, 1497, 1502, 1537, 1541, 1617, 1624, 1666, 3000, 3016, 3025, 3031, 3035, 3046, 3056, 3067, 3076, 3087, 3116, 3140, 3160, 3177, 3187, 3205, 3220
Zero-point energy: 754 kJ/mol
Entropy at 298.15 K (vibrations below 60 cm^-1 counted as 60): 459.2 J/(mol K)
Rotational constants (GHz): 1.080, 0.388, 0.311

c1ccc2c3c(ncc2c1)CCS3, C11H9NS:

Harmonic vibrations (cm^-1): 95, 116, 170, 205, 215, 294, 402, 424, 426, 495, 509, 539, 548, 554, 662, 675, 695, 727, 763, 790, 845, 870, 872, 928, 962, 978, 998, 1002, 1013, 1028, 1042, 1144, 1160, 1163, 1199, 1228, 1262, 1278, 1307, 1330, 1350, 1372, 1412, 1464, 1470, 1478, 1493, 1534, 1603, 1608, 1669, 3033, 3070, 3112, 3143, 3155, 3178, 3183, 3196, 3208
Zero-point energy: 452 kJ/mol
Entropy at 298.15 K (vibrations below 60 cm^-1 counted as 60): 404.1 J/(mol K)
Rotational constants (GHz): 1.492, 0.591, 0.427

c1ccc2c3c(ncc2c1)CCSC3, C12H11NS:

Harmonic vibrations (cm^-1): 68, 89, 150, 201, 207, 261, 310, 338, 392, 423, 441, 488, 518, 535, 536, 626, 666, 676, 718, 739, 763, 787, 795, 842, 870, 897, 900, 942, 964, 979, 1003, 1008, 1042, 1046, 1105, 1144, 1168, 1172, 1204, 1218, 1237, 1254, 1276, 1302, 1322, 1350, 1388, 1406, 1416, 1455, 1464, 1470, 1477, 1488, 1539, 1623, 1626, 1668, 3024, 3040, 3045, 3084, 3090, 3118, 3144, 3178, 3188, 3204, 3211
Zero-point energy: 528 kJ/mol
Entropy at 298.15 K (vibrations below 60 cm^-1 counted as 60): 426.3 J/(mol K)
Rotational constants (GHz): 1.360, 0.444, 0.342